## Computed enthalpies of isomers (gas phase, 298.15 K, machine-learned potential, ±0.5 kcal/mol)

### C6H6N2O2

isomer: ΔH relative to the lowest isomer listed (kcal/mol)
Cc1ccnc([N+](=O)[O-])c1: 84.9
Nc1cc(C(=O)O)ccn1: 2.4
Nc1ccnc(C(=O)O)c1: 2.4
NC(=O)c1ccc(O)nc1: 2.7
NC(=O)c1ccc(O)cn1: 7.4
Nc1ccc(C(=O)O)cn1: 0.1
O=Cc1cnc(CO)cn1: 39.6
COc1cnc(C=O)cn1: 40.1
Nc1ccc(C(=O)O)nc1: 5.3
Cc1ccc([N+](=O)[O-])nc1: 85.5
NC(=O)c1cc(O)ccn1: 4.5
Nc1cccc(C(=O)O)n1: 0.0

### C6H10FO2P

CP(C)/C(O)=C/C(=O)CF: 17.5
CP(C)CC(=O)/C=C(\O)F: 5.0
CP(C)/C=C/C(=O)OCF: 15.7
CP(C)C(=O)CCC(=O)F: 0.0
CP(C)C(=O)CC(=O)CF: 19.6

### C6H5N3O4

COC(=O)c1ccc([N+](=O)[O-])nn1: 125.1
NC(=O)c1nc(O)cc(C(=O)O)n1: 0.0